**Bond strengths, calculated (isolated molecules, 298.15 K, from a machine-learned potential, ±1.9 kJ/mol)**

O=C(CS)CC1CC1:

| bond | radicals formed | bond dissociation enthalpy (kJ/mol) |
| --- | --- | --- |
| C-S | [CH2]C(=O)CC1CC1 + [SH] | 288 |
| C-C | O=[C]CC1CC1 + [CH2]S | 322 |
| C-C | O=[C]CS + [CH2]C1CC1 | 341 |
| C-H | O=C([CH]S)CC1CC1 + [H] | 343 |
| S-H | O=C(C[S])CC1CC1 + [H] | 367 |
| C-H | O=C([CH]C1CC1)CS + [H] | 367 |
| C-C | [CH2]C(=O)CS + [CH]1CC1 | 388 |
| C-H | O=C(CS)C[C]1CC1 + [H] | 446 |
| C-H | O=C(CS)CC1[CH]C1 + [H] | 455 |

O=C(CS)CCc1ccccc1:

| bond | radicals formed | bond dissociation enthalpy (kJ/mol) |
| --- | --- | --- |
| C-S | [CH2]C(=O)CCc1ccccc1 + [SH] | 290 |
| C-C | [CH2]C(=O)CS + [CH2]c1ccccc1 | 306 |
| C-C | O=[C]CCc1ccccc1 + [CH2]S | 326 |
| C-H | O=C([CH]S)CCc1ccccc1 + [H] | 344 |
| C-C | O=[C]CS + [CH2]Cc1ccccc1 | 360 |
| S-H | O=C(C[S])CCc1ccccc1 + [H] | 369 |
| C-H | O=C(CS)C[CH]c1ccccc1 + [H] | 374 |
| C-H | O=C([CH]Cc1ccccc1)CS + [H] | 387 |
| C-C | [CH2]CC(=O)CS + [c]1ccccc1 | 435 |
| C-H | O=C(CS)CCc1c[c]ccc1 + [H] | 471 |
| C-H | O=C(CS)CCc1cc[c]cc1 + [H] | 472 |
| C-H | O=C(CS)CCc1[c]cccc1 + [H] | 474 |

O=C(CS)CCl:

| bond | radicals formed | bond dissociation enthalpy (kJ/mol) |
| --- | --- | --- |
| C-S | [CH2]C(=O)CCl + [SH] | 283 |
| C-Cl | [CH2]C(=O)CS + [Cl] | 317 |
| C-C | O=[C]CCl + [CH2]S | 322 |
| C-C | O=[C]CS + [CH2]Cl | 335 |
| C-H | O=C([CH]S)CCl + [H] | 337 |
| S-H | O=C(C[S])CCl + [H] | 366 |
| C-H | O=C([CH]Cl)CS + [H] | 378 |